Electron affinities of radicals (calculated, gas phase, 298.15 K, ±0.02 eV)

| radical | anion | electron affinity (eV) |
| --- | --- | --- |
| [C]#CCC(C)(C)c1ccccc1 | [C-]#CCC(C)(C)c1ccccc1 | 3.052 |
| C=CC(C)(C)[CH]C#N | C=CC(C)(C)[CH-]C#N | 1.594 |